Tautomers (computed, isolated molecules, 298.15 K, machine-learned potential, ±0.7 kcal/mol):

tautomer A: tautomer B, ΔH (A to B) (kcal/mol), ΔG (A to B) (kcal/mol)
CC(=O)OC1CC(C(F)(F)F)CCC1=O: C=C(O)OC1CC(C(F)(F)F)CC=C1O, 35.5, 36.0
CC(=O)OC1CC(C(F)(F)F)CCC1=O: C=C(O)OC1=C(O)CCC(C(F)(F)F)C1, 32.6, 33.0
CC(=O)OC1CC(C(F)(F)F)CCC1=O: CC(=O)OC1CC(C(F)(F)F)CC=C1O, 7.8, 8.1
CC(=O)OC1CC(C(F)(F)F)CCC1=O: CC(=O)OC1=C(O)CCC(C(F)(F)F)C1, 8.2, 8.3